Proton affinities (computed, isolated molecules, 298.15 K, ±0.5 kcal/mol)

Nc1ccc(CO)nc1:

ion formed: atom; proton affinity (kcal/mol)
Nc1ccc(CO)[nH+]c1: N; 232.6
[NH3+]c1ccc(CO)nc1: N; 205.2

C#CCC(=O)CC1CO1:

C#CCC(=[OH+])CC1CO1: O; 204.9
C#CCC(=O)CC1C[OH+]1: O; 204.8

CC(C)(C)CC(=O)CO:

CC(C)(C)CC(=[OH+])CO: O; 202.4

C#CCCOC(=O)C=C:

C#CCCOC(=[OH+])C=C: O; 202.7
C#CCC[OH+]C(=O)C=C: O; 182.4

CNC(=O)OCC(C)C:

CNC(=[OH+])OCC(C)C: O; 208.6
CNC(=O)[OH+]CC(C)C: O; 185.6

C=CC=CC(=O)C#CC:

C=CC=CC(=[OH+])C#CC: O; 212.1

O=C(O)c1nc(S)cs1:

O=C(O)c1[nH+]c(S)cs1: N; 210.8
OC(=[OH+])c1nc(S)cs1: O; 197.2
O=C(O)c1nc([SH2+])cs1: S; 181.1
O=C([OH2+])c1nc(S)cs1: O; 176.9

C#Cc1cocc1C=O:

C#Cc1cocc1C=[OH+]: O; 202.4